# Bond strengths (computed, gas phase, 298.15 K, from a machine-learned potential, ±0.6 kcal/mol)

## C#CC1(C)NCCC1N

bond: radicals formed; bond dissociation enthalpy (kcal/mol)
- C-H: [C]#CC1(C)NCCC1N + [H] (hydrogen atom); 131.2
- C-C: [C]#C + C[C]1NCCC1N; 117.2
- C-H: C#CC1([CH2])NCCC1N + [H] (hydrogen atom); 102.2
- N-H: C#CC1(C)NCCC1[NH] + [H] (hydrogen atom); 101.3
- C-H: C#CC1(C)NC[CH]C1N + [H] (hydrogen atom); 98.0
- N-H: C#CC1(C)[N]CCC1N + [H] (hydrogen atom); 95.0
- C-H: C#CC1(C)NCC[C]1N + [H] (hydrogen atom); 93.3
- C-H: C#CC1(C)N[CH]CC1N + [H] (hydrogen atom); 91.6
- C-N: C#CC1(C)[CH]CCN1 + [NH2] (amino radical); 86.7
- C-C: C#C[C]1NCCC1N + [CH3] (methyl radical); 71.5

## C#Cc1cccc(S(=O)(=O)NCC(=O)OC)c1

- C-C: [C]#C + COC(=O)CNS(=O)(=O)c1c[c]ccc1; 139.5
- C-H: [C]#Cc1cccc(S(=O)(=O)NCC(=O)OC)c1 + [H] (hydrogen atom); 130.8
- C-H: C#Cc1[c]c(S(=O)(=O)NCC(=O)OC)ccc1 + [H] (hydrogen atom); 115.9
- C-H: C#Cc1cc[c]c(S(=O)(=O)NCC(=O)OC)c1 + [H] (hydrogen atom); 114.5
- C-H: C#Cc1[c]ccc(S(=O)(=O)NCC(=O)OC)c1 + [H] (hydrogen atom); 114.3
- C-H: C#Cc1c[c]cc(S(=O)(=O)NCC(=O)OC)c1 + [H] (hydrogen atom); 112.8
- N-H: C#Cc1cccc(S(=O)(=O)[N]CC(=O)OC)c1 + [H] (hydrogen atom); 105.9
- C-O: C#Cc1cccc(S(=O)(=O)NC[C]=O)c1 + C[O] (methoxy radical); 101.9
- C-H: C#Cc1cccc(S(=O)(=O)NCC(=O)O[CH2])c1 + [H] (hydrogen atom); 100.2
- C-O: C#Cc1cccc(S(=O)(=O)NCC([O])=O)c1 + [CH3] (methyl radical); 90.5
- C-C: C#Cc1cccc(S(=O)(=O)N[CH2])c1 + CO[C]=O; 89.3
- C-H: C#Cc1cccc(S(=O)(=O)N[CH]C(=O)OC)c1 + [H] (hydrogen atom); 86.5
- C-N: C#Cc1cccc(S([NH])(=O)=O)c1 + [CH2]C(=O)OC; 86.2
- C-S: C#Cc1c[c]ccc1 + COC(=O)CN[S](=O)=O; 85.5
- N-S: C#Cc1cccc([S](=O)=O)c1 + COC(=O)C[NH]; 75.0

## C#CCC(CC#N)CC=O

- C-H: [C]#CCC(CC#N)CC=O + [H] (hydrogen atom); 133.5
- C-C: [C]#C + [CH2]C(CC#N)CC=O; 126.0
- C-C: C#CCC([CH2])CC=O + [C]#N; 122.0
- C-H: C#CC[C](CC#N)CC=O + [H] (hydrogen atom); 99.2
- C-H: C#CCC([CH]C#N)CC=O + [H] (hydrogen atom); 94.0
- C-H: C#CCC([CH]C=O)CC#N + [H] (hydrogen atom); 92.8
- C-H: C#C[CH]C(CC#N)CC=O + [H] (hydrogen atom); 90.3
- C-H: C#CCC(C[C]=O)CC#N + [H] (hydrogen atom); 90.2
- C-C: C#CC[CH]CC#N + [CH2]C=O; 85.1
- C-C: C#CCC([CH2])CC#N + [CH]=O (formyl radical); 84.7
- C-C: C#CC[CH]CC=O + [CH2]C#N; 84.0
- C-C: C#C[CH2] + N#CC[CH]CC=O; 79.4

## CC(C)c1cc(Cc2ccccc2)cc(CO)n1

- C-H: CC(C)c1[c]c(Cc2ccccc2)cc(CO)n1 + [H] (hydrogen atom); 113.5
- C-H: CC(C)c1cc(Cc2ccccc2)[c]c(CO)n1 + [H] (hydrogen atom); 113.4
- C-H: CC(C)c1cc(Cc2cc[c]cc2)cc(CO)n1 + [H] (hydrogen atom); 113.0
- C-H: CC(C)c1cc(Cc2c[c]ccc2)cc(CO)n1 + [H] (hydrogen atom); 112.6
- C-H: CC(C)c1cc(Cc2[c]cccc2)cc(CO)n1 + [H] (hydrogen atom); 112.6
- O-H: CC(C)c1cc(Cc2ccccc2)cc(C[O])n1 + [H] (hydrogen atom); 106.5
- C-H: [CH2]C(C)c1cc(Cc2ccccc2)cc(CO)n1 + [H] (hydrogen atom); 102.1
- C-C: C[CH]C (isopropyl radical) + OCc1cc(Cc2ccccc2)c[c]n1; 99.3
- C-C: CC(C)c1cc(Cc2ccccc2)c[c]n1 + [CH2]O; 97.5
- C-C: [CH2]c1cc(CO)nc(C(C)C)c1 + [c]1ccccc1 (phenyl radical); 91.8
- C-C: CC(C)c1c[c]cc(CO)n1 + [CH2]c1ccccc1 (benzyl radical); 90.9
- C-H: C[C](C)c1cc(Cc2ccccc2)cc(CO)n1 + [H] (hydrogen atom); 86.5
- C-O: [CH2]c1cc(Cc2ccccc2)cc(C(C)C)n1 + [OH] (hydroxyl radical); 85.1
- C-H: CC(C)c1cc([CH]c2ccccc2)cc(CO)n1 + [H] (hydrogen atom); 83.6
- C-H: CC(C)c1cc(Cc2ccccc2)cc([CH]O)n1 + [H] (hydrogen atom); 79.7
- C-C: [CH3] (methyl radical) + C[CH]c1cc(Cc2ccccc2)cc(CO)n1; 77.2